## Calculated conformers (gas phase, atoms numbered as in the SMILES, hydrogens last, ±0.1 kcal/mol)

### CCO/C=C\CC(=O)O

| conformer | shape | relative energy (kcal/mol) |
| --- | --- | --- |
| 1 | C1-C2-O3-C4 178°; C2-O3-C4-C5 167°; C4-C5-C6-C7 -145°; C5-C6-C7-O8 -7°; C6-C7-O9-H19 179° | 0.00 |
| 2 | C1-C2-O3-C4 -179°; C2-O3-C4-C5 -171°; C4-C5-C6-C7 148°; C5-C6-C7-O8 6°; C6-C7-O9-H19 -179° | 0.01 |
| 3 | C1-C2-O3-C4 -76°; C2-O3-C4-C5 162°; C4-C5-C6-C7 -144°; C5-C6-C7-O8 -3°; C6-C7-O9-H19 179° | 0.19 |
| 4 | C1-C2-O3-C4 -177°; C2-O3-C4-C5 -164°; C4-C5-C6-C7 122°; C5-C6-C7-O8 -121°; C6-C7-O9-H19 -180° | 0.68 |
| 5 | C1-C2-O3-C4 -180°; C2-O3-C4-C5 -180°; C4-C5-C6-C7 78°; C5-C6-C7-O8 118°; C6-C7-O9-H19 3° | 0.75 |

### C[C@H](S)N=O

| conformer | shape | relative energy (kcal/mol) |
| --- | --- | --- |
| 1 | C1-C2-S3-H10 175°; C1-C2-N4-O5 -135° | 0.00 |
| 2 | C1-C2-S3-H10 -65°; C1-C2-N4-O5 107° | 0.80 |
| 3 | C1-C2-S3-H10 72°; C1-C2-N4-O5 -107° | 3.24 |

### C[C@]1(C(=O)N[C@]23CCC[C@H]2[C@@H](C(F)F)CO3)CC[C@H](C=O)[C@@H](O)O1

| conformer | shape | relative energy (kcal/mol) |
| --- | --- | --- |
| 1 | C1-C2-C3-O4 -50°; C2-C3-N5-C6 -176°; C3-N5-C6-C7 -53°; C10-C11-C12-F13 -62°; C18-C19-C20-O21 -7°; C1 on C2 axial; C3 on C2 equatorial; C20 on C19 equatorial; O23 on C22 equatorial | 0.00 |
| 2 | C1-C2-C3-O4 -61°; C2-C3-N5-C6 178°; C3-N5-C6-C7 154°; C10-C11-C12-F13 -60°; C18-C19-C20-O21 -1°; hydrogen bond N5-H···O24 2.00 Å | 0.20 |
| 3 | C1-C2-C3-O4 -62°; C2-C3-N5-C6 -176°; C3-N5-C6-C7 62°; C10-C11-C12-F13 72°; C18-C19-C20-O21 -108° | 1.18 |
| 4 | C1-C2-C3-O4 -59°; C2-C3-N5-C6 -173°; C3-N5-C6-C7 -54°; C10-C11-C12-F13 -62°; C18-C19-C20-O21 -2°; hydrogen bond N5-H···O24 2.02 Å | 2.02 |

### C[C@]1(C(=O)N[C@]23CCC[C@@H]2[C@H](C(F)F)CO3)CC[C@H](C=O)[C@@H](O)O1

| conformer | shape | relative energy (kcal/mol) |
| --- | --- | --- |
| 1 | C1-C2-C3-O4 -58°; C2-C3-N5-C6 178°; C3-N5-C6-C7 -67°; C10-C11-C12-F13 63°; C18-C19-C20-O21 -10°; C1 on C2 axial; C3 on C2 equatorial; C20 on C19 equatorial; O23 on C22 equatorial; hydrogen bond N5-H···O24 2.00 Å | 0.00 |
| 2 | C1-C2-C3-O4 -44°; C2-C3-N5-C6 -173°; C3-N5-C6-C7 -62°; C10-C11-C12-F13 66°; C18-C19-C20-O21 -2°; C1 on C2 axial; C3 on C2 equatorial; C20 on C19 equatorial; O23 on C22 equatorial; hydrogen bond N5-H···O24 2.01 Å | 0.73 |
| 3 | C1-C2-C3-O4 -61°; C2-C3-N5-C6 -175°; C3-N5-C6-C7 -66°; C10-C11-C12-F13 176°; C18-C19-C20-O21 -2°; C1 on C2 axial; C3 on C2 equatorial; C20 on C19 equatorial; O23 on C22 equatorial; hydrogen bond N5-H···O24 1.98 Å | 1.02 |
| 4 | C1-C2-C3-O4 -86°; C2-C3-N5-C6 -170°; C3-N5-C6-C7 -64°; C10-C11-C12-F13 -54°; C18-C19-C20-O21 -129° | 1.81 |
| 5 | C1-C2-C3-O4 -80°; C2-C3-N5-C6 -167°; C3-N5-C6-C7 -64°; C10-C11-C12-F13 65°; C18-C19-C20-O21 6° | 1.87 |

### CSC[C@H](N)Cl

| conformer | shape | relative energy (kcal/mol) |
| --- | --- | --- |
| 1 | C1-S2-C3-C4 93°; S2-C3-C4-N5 51°; C3-C4-N5-H13 -56° | 0.00 |
| 2 | C1-S2-C3-C4 82°; S2-C3-C4-N5 -71°; C3-C4-N5-H13 -61° | 0.63 |
| 3 | C1-S2-C3-C4 -99°; S2-C3-C4-N5 51°; C3-C4-N5-H13 179° | 0.92 |
| 4 | C1-S2-C3-C4 -95°; S2-C3-C4-N5 -169°; C3-C4-N5-H13 178° | 1.70 |
| 5 | C1-S2-C3-C4 -58°; S2-C3-C4-N5 -54°; C3-C4-N5-H13 -175° | 2.11 |

### C[C@H]1C[C@@H]2OCC[C@@H]2S1

| conformer | shape | relative energy (kcal/mol) |
| --- | --- | --- |
| 1 | differs in other angles | 0.00 |
| 2 | differs in other angles | 2.39 |
| 3 | differs in other angles | 3.68 |